# Deprotonation enthalpies (computed, gas phase, 298.15 K, machine-learned potential, ±0.02 eV)

## O=C(O)CC(O)C(O)CB(O)O

ion formed	atom	deprotonation enthalpy (eV)
O=C([O-])CC(O)C(O)CB(O)O	O	14.220
O=C(O)[CH-]C(O)C(O)CB(O)O	C	15.184
O=C(O)CC(O)C(O)CB([O-])O	O	15.323

## O=C(O)CC(O)C(O)C[N+](=O)[O-]

ion formed	atom	deprotonation enthalpy (eV)
O=C([O-])CC(O)C(O)C[N+](=O)[O-]	O	14.079
O=C(O)CC(O)C(O)[CH-][N+](=O)[O-]	C	14.418
O=C(O)[CH-]C(O)C(O)C[N+](=O)[O-]	C	15.034

## O=C(O)CCC(O)C(O)C(F)F

ion formed	atom	deprotonation enthalpy (eV)
O=C([O-])CCC(O)C(O)C(F)F	O	14.161
O=C(O)[CH-]CC(O)C(O)C(F)F	C	15.059